## Calculated conformers (isolated molecules, atoms numbered as in the SMILES, hydrogens last, from a machine-learned potential, ±0.4 kJ/mol)

### O=C(NCc1ccccc1)c1ccccc1

conformer	shape	ΔE (kJ/mol)
1	O1-C2-N3-C4 -5°; C2-N3-C4-C5 -92°; N3-C4-C5-C6 -109°; O1-C2-C11-C12 -156°	0.00
2	O1-C2-N3-C4 -6°; C2-N3-C4-C5 -100°; N3-C4-C5-C6 -120°; O1-C2-C11-C12 151°	1.28
3	O1-C2-N3-C4 4°; C2-N3-C4-C5 -166°; N3-C4-C5-C6 60°; O1-C2-C11-C12 -23°	2.09
4	O1-C2-N3-C4 5°; C2-N3-C4-C5 -177°; N3-C4-C5-C6 -97°; O1-C2-C11-C12 -21°	2.46

### O=C(O)CNC(=O)c1ccccc1

conformer	shape	ΔE (kJ/mol)
1	O1-C2-O3-H14 0°; O1-C2-C4-N5 -3°; C2-C4-N5-C6 173°; C4-N5-C6-O7 3°; N5-C6-C8-C9 162°	0.00
2	O1-C2-O3-H14 179°; O1-C2-C4-N5 121°; C2-C4-N5-C6 77°; C4-N5-C6-O7 -6°; N5-C6-C8-C9 -25°; hydrogen bond O3-H···O7 1.75 Å	2.77
3	O1-C2-O3-H14 -179°; O1-C2-C4-N5 -121°; C2-C4-N5-C6 -78°; C4-N5-C6-O7 6°; N5-C6-C8-C9 158°; hydrogen bond O3-H···O7 1.76 Å	4.38
4	O1-C2-O3-H14 0°; O1-C2-C4-N5 -9°; C2-C4-N5-C6 -83°; C4-N5-C6-O7 -11°; N5-C6-C8-C9 20°	4.42

### O=C[C@H](F)NC(=O)c1ccccc1

conformer	shape	ΔE (kJ/mol)
1	O1-C2-C3-F4 129°; C2-C3-N5-C6 -148°; C3-N5-C6-O7 -4°; N5-C6-C8-C9 21°	0.00
2	O1-C2-C3-F4 127°; C2-C3-N5-C6 -154°; C3-N5-C6-O7 -4°; N5-C6-C8-C9 -23°	0.46
3	O1-C2-C3-F4 -169°; C2-C3-N5-C6 45°; C3-N5-C6-O7 -5°; N5-C6-C8-C9 -158°	4.09
4	O1-C2-C3-F4 128°; C2-C3-N5-C6 -140°; C3-N5-C6-O7 159°; N5-C6-C8-C9 -39°	12.87

### O=C[C@H](NC(=O)c1ccccc1)[N+](=O)[O-]

conformer	shape	ΔE (kJ/mol)
1	O1-C2-C3-N4 0°; C2-C3-N4-C5 172°; C3-N4-C5-O6 -3°; N4-C5-C7-C8 20°; C2-C3-N13-O14 -71°	0.00
2	O1-C2-C3-N4 -3°; C2-C3-N4-C5 162°; C3-N4-C5-O6 -1°; N4-C5-C7-C8 159°; C2-C3-N13-O14 -68°	0.73
3	O1-C2-C3-N4 -62°; C2-C3-N4-C5 -52°; C3-N4-C5-O6 8°; N4-C5-C7-C8 157°; C2-C3-N13-O14 -48°	7.06

### O=C[C@H](O)NC(=O)c1ccccc1

conformer	shape	ΔE (kJ/mol)
1	O1-C2-C3-O4 132°; C2-C3-O4-H16 178°; C2-C3-N5-C6 178°; C3-N5-C6-O7 -1°; N5-C6-C8-C9 -18°; hydrogen bond O4-H···O7 2.12 Å	0.00
2	O1-C2-C3-O4 -14°; C2-C3-O4-H16 1°; C2-C3-N5-C6 43°; C3-N5-C6-O7 -15°; N5-C6-C8-C9 155°; hydrogen bond O4-H···O1 2.03 Å	8.68
3	O1-C2-C3-O4 -2°; C2-C3-O4-H16 -2°; C2-C3-N5-C6 -83°; C3-N5-C6-O7 11°; N5-C6-C8-C9 -17°; hydrogen bond O4-H···O1 2.02 Å	9.81
4	O1-C2-C3-O4 -2°; C2-C3-O4-H16 0°; C2-C3-N5-C6 -81°; C3-N5-C6-O7 6°; N5-C6-C8-C9 -157°; hydrogen bond O4-H···O1 2.02 Å	10.08

### Br[C@H](Cc1ccccc1)c1ccccc1

conformer	shape	ΔE (kJ/mol)
1	Br1-C2-C3-C4 172°; C2-C3-C4-C5 -85°; Br1-C2-C10-C11 -124°	0.00
2	Br1-C2-C3-C4 65°; C2-C3-C4-C5 76°; Br1-C2-C10-C11 65°	4.51
3	Br1-C2-C3-C4 -69°; C2-C3-C4-C5 -90°; Br1-C2-C10-C11 -135°	5.33